# Vibrations, calculated (gas phase, harmonic)

## C#CC[C@@H](Cl)CC(=O)O, C6H7ClO2

Vibrational wavenumbers, cm⁻¹: 42, 51, 108, 150, 169, 266, 304, 341, 355, 457, 518, 616, 627, 645, 664, 670, 735, 866, 910, 930, 966, 1050, 1133, 1171, 1207, 1242, 1269, 1322, 1350, 1386, 1434, 1463, 1479, 1810, 2180, 3063, 3072, 3110, 3114, 3128, 3463, 3770
Zero-point energy: 75.2 kcal/mol
Entropy at 298.15 K (vibrations below 60 cm^-1 counted as 60): 410.1 J/(mol K)
Rotational constants (GHz): 1.729, 0.938, 0.753

## C#CC[C@@H](Cl)C[C@@H]1CO1, C7H9ClO

Vibrational wavenumbers, cm⁻¹: 54, 64, 131, 141, 174, 273, 300, 334, 358, 414, 472, 590, 643, 660, 731, 782, 867, 891, 918, 958, 969, 1034, 1080, 1104, 1158, 1166, 1182, 1217, 1249, 1279, 1293, 1344, 1354, 1392, 1457, 1472, 1481, 1535, 2176, 3046, 3069, 3098, 3103, 3112, 3124, 3153, 3208, 3464
Zero-point energy: 90.2 kcal/mol
Entropy at 298.15 K (vibrations below 60 cm^-1 counted as 60): 408.4 J/(mol K)
Rotational constants (GHz): 1.351, 1.262, 0.743